Computed bond dissociation enthalpies (isolated molecules, 298.15 K, machine-learned potential, ±3 kJ/mol):

CC(=O)c1cccc(NC(=O)CCO)c1

bond: radicals formed; bond dissociation enthalpy (kJ/mol)
C-C: [CH3] (methyl radical) + O=[C]c1cccc(NC(=O)CCO)c1; 358
C-C: C[C]=O (acetyl radical) + O=C(CCO)Nc1c[c]ccc1; 412
C-N: CC(=O)c1c[c]ccc1 + [NH]C(=O)CCO; 467
C-N: CC(=O)c1cccc([NH])c1 + O=[C]CCO; 358
C-C: CC(=O)c1cccc(N[C]=O)c1 + [CH2]CO; 379
C-C: [CH2]C(=O)Nc1cccc(C(C)=O)c1 + [CH2]O; 357
C-O: [CH2]CC(=O)Nc1cccc(C(C)=O)c1 + [OH] (hydroxyl radical); 403
C-H: [CH2]C(=O)c1cccc(NC(=O)CCO)c1 + [H] (hydrogen atom); 404
C-H: CC(=O)c1[c]ccc(NC(=O)CCO)c1 + [H] (hydrogen atom); 472
C-H: CC(=O)c1c[c]cc(NC(=O)CCO)c1 + [H] (hydrogen atom); 472
C-H: CC(=O)c1cc[c]c(NC(=O)CCO)c1 + [H] (hydrogen atom); 475
N-H: CC(=O)c1cccc([N]C(=O)CCO)c1 + [H] (hydrogen atom); 408
C-H: CC(=O)c1cccc(NC(=O)[CH]CO)c1 + [H] (hydrogen atom); 400
C-H: CC(=O)c1cccc(NC(=O)C[CH]O)c1 + [H] (hydrogen atom); 396
O-H: CC(=O)c1cccc(NC(=O)CC[O])c1 + [H] (hydrogen atom); 447
C-H: CC(=O)c1[c]c(NC(=O)CCO)ccc1 + [H] (hydrogen atom); 470

CC(=O)Oc1cccc2cc(N(C)C)[nH]c12

C-C: [CH3] (methyl radical) + CN(C)c1cc2cccc(O[C]=O)c2[nH]1; 392
C-O: C[C]=O (acetyl radical) + CN(C)c1cc2cccc([O])c2[nH]1; 291
C-O: CC([O])=O + CN(C)c1cc2ccc[c]c2[nH]1; 425
C-N: CC(=O)Oc1cccc2c[c][nH]c12 + C[N]C; 430
C-N: C[N]c1cc2cccc(OC(C)=O)c2[nH]1 + [CH3] (methyl radical); 264
C-H: [CH2]C(=O)Oc1cccc2cc(N(C)C)[nH]c12 + [H] (hydrogen atom); 411
C-H: CC(=O)Oc1[c]ccc2cc(N(C)C)[nH]c12 + [H] (hydrogen atom); 481
C-H: CC(=O)Oc1c[c]cc2cc(N(C)C)[nH]c12 + [H] (hydrogen atom); 473
C-H: CC(=O)Oc1cc[c]c2cc(N(C)C)[nH]c12 + [H] (hydrogen atom); 476
C-H: CC(=O)Oc1cccc2[c]c(N(C)C)[nH]c12 + [H] (hydrogen atom); 502
C-H: [CH2]N(C)c1cc2cccc(OC(C)=O)c2[nH]1 + [H] (hydrogen atom); 379
N-H: CC(=O)Oc1cccc2c1[N]C(N(C)C)=C2 + [H] (hydrogen atom); 346